A relaxed molecule: calculated positions (bohr); atoms in the order of the SMILES, hydrogens last

atom x y z
C1 -9.346 0.270 3.497
C2 -7.140 0.443 2.950
C3 -4.545 0.662 2.329
C4 -3.098 -0.473 0.482
C5 -0.640 0.509 0.827
C6 1.660 -0.047 -0.618
C7 3.942 1.128 0.000
C8 6.127 0.615 -1.356
C9 6.001 -1.088 -3.338
F10 8.112 -1.593 -4.655
C11 3.779 -2.286 -4.003
C12 1.607 -1.753 -2.627
N13 -0.585 2.136 2.756
N14 -2.952 2.196 3.629
H15 -11.291 0.112 3.967
H16 -3.756 -1.810 -0.896
H17 3.986 2.450 1.553
H18 7.903 1.507 -0.901
H19 3.763 -3.603 -5.563
H20 -0.138 -2.682 -3.133
H21 -3.388 3.311 5.101

Bonds of each atom but hydrogen, with their lengths:
C1: C2 2.279, H15 2.007
C2: C1 2.279, C3 2.677
C3: C2 2.677, C4 2.606, N14 2.565
C4: C3 2.606, C5 2.669, H16 2.030
C5: C4 2.669, C6 2.773, N13 2.524
C6: C5 2.773, C7 2.640, C12 2.636
C7: C6 2.640, C8 2.622, H17 2.040
C8: C7 2.622, C9 2.616, H18 2.039
C9: C8 2.616, F10 2.539, C11 2.611
F10: C9 2.539
C11: C9 2.611, C12 2.626, H19 2.042
C12: C6 2.636, C11 2.626, H20 2.041
N13: C5 2.524, N14 2.524
N14: C3 2.565, N13 2.524, H21 1.897

Triple bond: C1#C2
Aromatic bonds: C3:C4, C3:N14, C4:C5, C5:N13, C6:C7, C6:C12, C7:C8, C8:C9, C9:C11, C11:C12, N13:N14

SMILES: C#Cc1cc(-c2ccc(F)cc2)n[nH]1